Conformers (computed, gas phase, atoms numbered as in the SMILES, hydrogens last, machine-learned potential, ±0.1 kcal/mol):

**CS(=O)(=O)c1ncncc1C(=O)N[C@@]12N[C@@H](F)C[C@H]1COCS2**

conformer: shape, relative energy (kcal/mol)
- 1: C1-S2-C5-N6 3°; C9-C10-C11-O12 -32°; C10-C11-N13-C14 -173°; C11-N13-C14-N15 52°; N13 on C14 axial; N15 on C14 equatorial; C18 on C19 equatorial; hydrogen bond N13-H···O4 2.00 Å; hydrogen bond N15-H···O12 2.19 Å, 0.00
- 2: C1-S2-C5-N6 2°; C9-C10-C11-O12 25°; C10-C11-N13-C14 178°; C11-N13-C14-N15 50°; N13 on C14 axial; N15 on C14 equatorial; C18 on C19 equatorial; hydrogen bond N13-H···O3 1.94 Å; hydrogen bond N15-H···O12 2.15 Å, 1.42
- 3: C1-S2-C5-N6 124°; C9-C10-C11-O12 -47°; C10-C11-N13-C14 -174°; C11-N13-C14-N15 48°; N13 on C14 axial; N15 on C14 equatorial; C18 on C19 equatorial; hydrogen bond N13-H···O3 2.00 Å; hydrogen bond N15-H···O12 2.14 Å, 3.44
- 4: C1-S2-C5-N6 105°; C9-C10-C11-O12 -54°; C10-C11-N13-C14 170°; C11-N13-C14-N15 -82°; N13 on C14 axial; N15 on C14 equatorial; C18 on C19 equatorial; hydrogen bond N13-H···O4 2.18 Å, 7.81

**CS(=O)(=O)c1ncncc1C(=O)N[C@@]12N[C@H](F)C[C@@H]1COCS2**

- 1: C1-S2-C5-N6 -5°; C9-C10-C11-O12 35°; C10-C11-N13-C14 178°; C11-N13-C14-N15 43°; N13 on C14 equatorial; N15 on C14 axial; C18 on C19 equatorial; hydrogen bond N13-H···O3 2.03 Å; hydrogen bond N15-H···O12 2.14 Å, 0.00
- 2: C1-S2-C5-N6 1°; C9-C10-C11-O12 -29°; C10-C11-N13-C14 179°; C11-N13-C14-N15 57°; N13 on C14 axial; N15 on C14 equatorial; C18 on C19 axial; hydrogen bond N13-H···O4 1.95 Å, 1.60
- 3: C1-S2-C5-N6 2°; C9-C10-C11-O12 -32°; C10-C11-N13-C14 177°; C11-N13-C14-N15 49°; N13 on C14 equatorial; N15 on C14 axial; C18 on C19 equatorial; hydrogen bond N13-H···O4 1.92 Å; hydrogen bond N15-H···O12 2.15 Å, 2.56
- 4: C1-S2-C5-N6 -1°; C9-C10-C11-O12 29°; C10-C11-N13-C14 177°; C11-N13-C14-N15 51°; N13 on C14 axial; N15 on C14 equatorial; C18 on C19 axial; hydrogen bond N13-H···O3 1.92 Å; hydrogen bond N15-H···O12 2.27 Å, 2.65
- 5: C1-S2-C5-N6 17°; C9-C10-C11-O12 -51°; C10-C11-N13-C14 163°; C11-N13-C14-N15 -28°; N13 on C14 equatorial; N15 on C14 axial; C18 on C19 equatorial, 3.91